Isomers of C11H11N (calculated, gas phase, 298.15 K, ±0.02 eV)

isomer: ΔH relative to the lowest isomer listed (eV)
- C/C(=C/C#N)Cc1ccccc1: 0.000
- N#CC/C=C/Cc1ccccc1: 0.251
- C=C/C=C/C=N/c1ccccc1: 0.869
- C=C/C=C/C=C/c1ccncc1: 0.952
- CC#CC(=N)Cc1ccccc1: 1.351
- C=CC=C=Cc1ccc(N)cc1: 1.376
- CC#C/C(C)=C\c1ccncc1: 1.502
- C=C(C)C=C=Cc1ccncc1: 1.516
- C=CC=C=CCc1ccncc1: 1.812
- C=CCC=C=Cc1ccncc1: 1.839
- CC#C/C=C/C=C/C=C/CC#N: 2.608
- C#CC/C=C/C=C/C=C/CC#N: 2.878